**Reaction enthalpies from bond strengths (calculated, isolated molecules, 298.15 K, bond dissociation enthalpies in kcal/mol, machine-learned potential, ±0.4 kcal/mol)**

NC(=S)NCCl + water (O) → NC(=S)NO + chloromethane (CCl): ΔH 42.4 kcal/mol
  broken: N-C in NC(=S)NCCl 79.3, O-H in water (O) 118.6
  formed: N-O in NC(=S)NO 56.4, C-H in chloromethane (CCl) 99.1

NC(=S)NCF + methane (C) → CNC(=S)NCF + hydrogen ([H][H]): ΔH 17.7 kcal/mol
  broken: N-H in NC(=S)NCF 97.3, C-H in methane (C) 104.7
  formed: N-C in CNC(=S)NCF 80.2, H-H in hydrogen ([H][H]) 104.1

NC(=S)NCO + methane (C) → CCNC(N)=S + water (O): ΔH -3.5 kcal/mol
  broken: C-O in NC(=S)NCO 92.7, C-H in methane (C) 104.7
  formed: C-C in CCNC(N)=S 82.3, O-H in water (O) 118.6